Calculated bond dissociation enthalpy by substituent (isolated molecules, 298.15 K, ±2 kJ/mol):

substituent	molecule	product	bond dissociation enthalpy (kJ/mol)
acetyl	CC(=O)CNS(=O)(=O)c1cccc(Br)c1	CC(=O)CNS(=O)(=O)c1c[c]cc(Br)c1 + [H]	471.4
hydroxymethyl	O=S(=O)(NCCO)c1cccc(Br)c1	O=S(=O)(NCCO)c1c[c]cc(Br)c1 + [H]	473.4
dimethylamino	CN(C)CNS(=O)(=O)c1cccc(Br)c1	CN(C)CNS(=O)(=O)c1c[c]cc(Br)c1 + [H]	473.4
acetamido	CC(=O)NCNS(=O)(=O)c1cccc(Br)c1	CC(=O)NCNS(=O)(=O)c1c[c]cc(Br)c1 + [H]	473.5
tert-butyl	CC(C)(C)CNS(=O)(=O)c1cccc(Br)c1	CC(C)(C)CNS(=O)(=O)c1c[c]cc(Br)c1 + [H]	473.6
isopropyl	CC(C)CNS(=O)(=O)c1cccc(Br)c1	CC(C)CNS(=O)(=O)c1c[c]cc(Br)c1 + [H]	473.6
ethyl	CCCNS(=O)(=O)c1cccc(Br)c1	CCCNS(=O)(=O)c1c[c]cc(Br)c1 + [H]	473.7
cyclopropyl	O=S(=O)(NCC1CC1)c1cccc(Br)c1	O=S(=O)(NCC1CC1)c1c[c]cc(Br)c1 + [H]	473.7
methyl	CCNS(=O)(=O)c1cccc(Br)c1	CCNS(=O)(=O)c1c[c]cc(Br)c1 + [H]	473.7
H	CNS(=O)(=O)c1cccc(Br)c1	CNS(=O)(=O)c1c[c]cc(Br)c1 + [H]	473.9
vinyl	C=CCNS(=O)(=O)c1cccc(Br)c1	C=CCNS(=O)(=O)c1c[c]cc(Br)c1 + [H]	473.9
amino	NCNS(=O)(=O)c1cccc(Br)c1	NCNS(=O)(=O)c1c[c]cc(Br)c1 + [H]	473.9
methoxy	COCNS(=O)(=O)c1cccc(Br)c1	COCNS(=O)(=O)c1c[c]cc(Br)c1 + [H]	473.9
mercapto	O=S(=O)(NCS)c1cccc(Br)c1	O=S(=O)(NCS)c1c[c]cc(Br)c1 + [H]	474.2
carboxy	O=C(O)CNS(=O)(=O)c1cccc(Br)c1	O=C(O)CNS(=O)(=O)c1c[c]cc(Br)c1 + [H]	474.3
trifluoromethyl	O=S(=O)(NCC(F)(F)F)c1cccc(Br)c1	O=S(=O)(NCC(F)(F)F)c1c[c]cc(Br)c1 + [H]	474.5
hydroxy	O=S(=O)(NCO)c1cccc(Br)c1	O=S(=O)(NCO)c1c[c]cc(Br)c1 + [H]	474.5
bromo	O=S(=O)(NCBr)c1cccc(Br)c1	O=S(=O)(NCBr)c1c[c]cc(Br)c1 + [H]	474.5
cyano	N#CCNS(=O)(=O)c1cccc(Br)c1	N#CCNS(=O)(=O)c1c[c]cc(Br)c1 + [H]	474.8
nitro	O=[N+]([O-])CNS(=O)(=O)c1cccc(Br)c1	O=[N+]([O-])CNS(=O)(=O)c1c[c]cc(Br)c1 + [H]	475.3

substituent	molecule	product	bond dissociation enthalpy (kJ/mol)
H	Brc1ccncc1	Brc1[c]cncc1 + [H]	479.3
methoxycarbonyl	COC(=O)c1cc(Br)ccn1	COC(=O)c1cc(Br)[c]cn1 + [H]	480.6
isopropyl	CC(C)c1cc(Br)ccn1	CC(C)c1cc(Br)[c]cn1 + [H]	480.7
benzyl	Brc1ccnc(Cc2ccccc2)c1	Brc1[c]cnc(Cc2ccccc2)c1 + [H]	480.8
acetyl	CC(=O)c1cc(Br)ccn1	CC(=O)c1cc(Br)[c]cn1 + [H]	481.0
ethynyl	C#Cc1cc(Br)ccn1	C#Cc1cc(Br)[c]cn1 + [H]	481.1
vinyl	C=Cc1cc(Br)ccn1	C=Cc1cc(Br)[c]cn1 + [H]	481.4
phenyl	Brc1ccnc(-c2ccccc2)c1	Brc1[c]cnc(-c2ccccc2)c1 + [H]	481.4
trifluoromethyl	FC(F)(F)c1cc(Br)ccn1	FC(F)(F)c1cc(Br)[c]cn1 + [H]	482.0
cyano	N#Cc1cc(Br)ccn1	N#Cc1cc(Br)[c]cn1 + [H]	482.1
hydroxymethyl	OCc1cc(Br)ccn1	OCc1cc(Br)[c]cn1 + [H]	483.0
methylthio	CSc1cc(Br)ccn1	CSc1cc(Br)[c]cn1 + [H]	483.1
bromo	Brc1ccnc(Br)c1	Brc1[c]cnc(Br)c1 + [H]	483.1
chloro	Clc1cc(Br)ccn1	Clc1cc(Br)[c]cn1 + [H]	483.7
nitro	O=[N+]([O-])c1cc(Br)ccn1	O=[N+]([O-])c1cc(Br)[c]cn1 + [H]	483.8
acetoxy	CC(=O)Oc1cc(Br)ccn1	CC(=O)Oc1cc(Br)[c]cn1 + [H]	483.9
acetamido	CC(=O)Nc1cc(Br)ccn1	CC(=O)Nc1cc(Br)[c]cn1 + [H]	484.2
amino	Nc1cc(Br)ccn1	Nc1cc(Br)[c]cn1 + [H]	485.1
dimethylamino	CN(C)c1cc(Br)ccn1	CN(C)c1cc(Br)[c]cn1 + [H]	485.2
hydroxy	Oc1cc(Br)ccn1	Oc1cc(Br)[c]cn1 + [H]	485.9

substituent	molecule	product	bond dissociation enthalpy (kJ/mol)
carbamoyl	NCCC(=O)c1cccc(C(N)=O)c1	NCCC(=O)c1[c]c(C(N)=O)ccc1 + [H]	461.2
dimethylamino	CN(C)c1cccc(C(=O)CCN)c1	CN(C)c1[c]c(C(=O)CCN)ccc1 + [H]	463.7
ethyl	CCc1cccc(C(=O)CCN)c1	CCc1[c]c(C(=O)CCN)ccc1 + [H]	467.4
isopropyl	CC(C)c1cccc(C(=O)CCN)c1	CC(C)c1[c]c(C(=O)CCN)ccc1 + [H]	467.5
H	NCCC(=O)c1ccccc1	NCCC(=O)c1[c]cccc1 + [H]	467.7
aminomethyl	NCCC(=O)c1cccc(CN)c1	NCCC(=O)c1[c]c(CN)ccc1 + [H]	468.0
cyclopropyl	NCCC(=O)c1cccc(C2CC2)c1	NCCC(=O)c1[c]c(C2CC2)ccc1 + [H]	468.7
benzyl	NCCC(=O)c1cccc(Cc2ccccc2)c1	NCCC(=O)c1[c]c(Cc2ccccc2)ccc1 + [H]	468.8
hydroxymethyl	NCCC(=O)c1cccc(CO)c1	NCCC(=O)c1[c]c(CO)ccc1 + [H]	469.5
methoxy	COc1cccc(C(=O)CCN)c1	COc1[c]c(C(=O)CCN)ccc1 + [H]	470.7
formyl	NCCC(=O)c1cccc(C=O)c1	NCCC(=O)c1[c]c(C=O)ccc1 + [H]	471.4
mercapto	NCCC(=O)c1cccc(S)c1	NCCC(=O)c1[c]c(S)ccc1 + [H]	471.7
methoxycarbonyl	COC(=O)c1cccc(C(=O)CCN)c1	COC(=O)c1[c]c(C(=O)CCN)ccc1 + [H]	472.4
bromo	NCCC(=O)c1cccc(Br)c1	NCCC(=O)c1[c]c(Br)ccc1 + [H]	473.1
ethynyl	C#Cc1cccc(C(=O)CCN)c1	C#Cc1[c]c(C(=O)CCN)ccc1 + [H]	473.1
trifluoromethyl	NCCC(=O)c1cccc(C(F)(F)F)c1	NCCC(=O)c1[c]c(C(F)(F)F)ccc1 + [H]	473.7
methylsulfonyl	CS(=O)(=O)c1cccc(C(=O)CCN)c1	CS(=O)(=O)c1[c]c(C(=O)CCN)ccc1 + [H]	474.0
hydroxy	NCCC(=O)c1cccc(O)c1	NCCC(=O)c1[c]c(O)ccc1 + [H]	474.0
chloro	NCCC(=O)c1cccc(Cl)c1	NCCC(=O)c1[c]c(Cl)ccc1 + [H]	475.0
cyano	N#Cc1cccc(C(=O)CCN)c1	N#Cc1[c]c(C(=O)CCN)ccc1 + [H]	475.3